Acidities (calculated, isolated molecules, 298.15 K, ±0.5 kcal/mol)

C=C(O)Cc1ccc(C#N)cc1:

| ion formed | atom | deprotonation enthalpy (kcal/mol) |
| --- | --- | --- |
| C=C([O-])Cc1ccc(C#N)cc1 | O | 343.5 |

C=C(O)Cc1ccc(C)cc1:

| ion formed | atom | deprotonation enthalpy (kcal/mol) |
| --- | --- | --- |
| C=C([O-])Cc1ccc(C)cc1 | O | 352.7 |

C=C(O)Cc1ccc(F)cc1:

| ion formed | atom | deprotonation enthalpy (kcal/mol) |
| --- | --- | --- |
| C=C([O-])Cc1ccc(F)cc1 | O | 349.5 |

C=C(O)Cc1ccc(OC)cc1:

| ion formed | atom | deprotonation enthalpy (kcal/mol) |
| --- | --- | --- |
| C=C([O-])Cc1ccc(OC)cc1 | O | 352.7 |

C=C(O)Cc1ccco1:

| ion formed | atom | deprotonation enthalpy (kcal/mol) |
| --- | --- | --- |
| C=C([O-])Cc1ccco1 | O | 351.0 |

C=CC=C(O)CC1CC1:

| ion formed | atom | deprotonation enthalpy (kcal/mol) |
| --- | --- | --- |
| C=CC=C([O-])CC1CC1 | O | 345.8 |

C=CC=C(O)Cc1cccs1:

| ion formed | atom | deprotonation enthalpy (kcal/mol) |
| --- | --- | --- |
| C=CC=C([O-])Cc1cccs1 | O | 341.0 |

C=CCC(=C)O:

| ion formed | atom | deprotonation enthalpy (kcal/mol) |
| --- | --- | --- |
| C=CCC(=C)[O-] | O | 353.8 |

C=CCCC(=C)O:

| ion formed | atom | deprotonation enthalpy (kcal/mol) |
| --- | --- | --- |
| C=CCCC(=C)[O-] | O | 353.4 |

C=CCCC(O)=CC(=C)C:

| ion formed | atom | deprotonation enthalpy (kcal/mol) |
| --- | --- | --- |
| C=CCCC([O-])=CC(=C)C | O | 345.6 |

C=CCCC(O)=CC1CC1:

| ion formed | atom | deprotonation enthalpy (kcal/mol) |
| --- | --- | --- |
| C=CCCC([O-])=CC1CC1 | O | 353.6 |

CC#CC=C(O)CC(C)=O:

| ion formed | atom | deprotonation enthalpy (kcal/mol) |
| --- | --- | --- |
| CC#CC=C(O)[CH-]C(C)=O | C | 336.2 |
| CC#CC=C([O-])CC(C)=O | O | 340.9 |